Vibrations (calculated, isolated molecules, harmonic)

CS(=O)(=O)[C@@]12CCCCCC[C@H]1C[C@@H]1CC[C@@H](Cl)[C@@H]1C2, C16H27ClO2S:

Frequencies (harmonic, cm-1): 44, 60, 69, 90, 94, 146, 158, 180, 190, 202, 219, 237, 248, 267, 271, 285, 315, 327, 344, 352, 356, 381, 390, 426, 439, 480, 505, 518, 546, 563, 599, 628, 657, 692, 739, 754, 766, 791, 798, 824, 838, 858, 878, 896, 918, 920, 949, 963, 966, 971, 983, 1007, 1013, 1017, 1039, 1055, 1069, 1079, 1097, 1118, 1124, 1137, 1140, 1154, 1162, 1166, 1179, 1192, 1218, 1231, 1246, 1250, 1267, 1277, 1280, 1286, 1297, 1302, 1318, 1324, 1328, 1332, 1345, 1350, 1355, 1368, 1370, 1381, 1385, 1390, 1391, 1398, 1399, 1409, 1410, 1417, 1461, 1463, 1486, 1488, 1490, 1493, 1497, 1499, 1501, 1506, 1515, 1534, 3012, 3015, 3017, 3025, 3026, 3032, 3033, 3039, 3045, 3047, 3058, 3060, 3062, 3062, 3067, 3068, 3073, 3084, 3097, 3102, 3103, 3108, 3112, 3128, 3128, 3164, 3181
Zero-point energy: 261.7 kcal/mol
Entropy at 298.15 K (vibrations below 60 cm^-1 counted as 60): 581.4 J/(mol K)
Rotational constants (GHz): 0.456, 0.218, 0.185

CS(=O)(=O)[C@@]12CCCCCC[C@H]1C[C@@H]1CC[C@@H](Cl)[C@H]1C2, C16H27ClO2S:

Frequencies (harmonic, cm-1): 43, 48, 57, 65, 81, 137, 156, 172, 175, 195, 222, 236, 256, 260, 270, 277, 302, 314, 326, 344, 351, 376, 414, 423, 438, 472, 509, 515, 532, 563, 583, 621, 644, 663, 744, 754, 765, 782, 797, 811, 831, 862, 894, 906, 918, 926, 940, 965, 968, 973, 981, 1007, 1022, 1032, 1040, 1066, 1084, 1093, 1107, 1125, 1135, 1141, 1150, 1159, 1169, 1174, 1178, 1184, 1199, 1239, 1248, 1256, 1269, 1276, 1283, 1300, 1302, 1310, 1315, 1320, 1331, 1336, 1348, 1351, 1352, 1366, 1370, 1377, 1386, 1390, 1393, 1398, 1405, 1408, 1412, 1417, 1462, 1467, 1484, 1486, 1488, 1490, 1496, 1499, 1502, 1507, 1512, 1536, 2977, 3011, 3012, 3015, 3024, 3027, 3040, 3041, 3044, 3044, 3048, 3058, 3062, 3067, 3068, 3072, 3073, 3088, 3095, 3104, 3104, 3106, 3116, 3126, 3128, 3167, 3188
Zero-point energy: 261.5 kcal/mol
Entropy at 298.15 K (vibrations below 60 cm^-1 counted as 60): 589.7 J/(mol K)
Rotational constants (GHz): 0.433, 0.226, 0.196

CC[C@@H]1C[C@@H](SC[C@@]2(NN)SCNCC[C@@]2(C)CO)CCS1, C15H31N3OS3:

Frequencies (harmonic, cm-1): 11, 16, 40, 64, 74, 92, 109, 121, 133, 155, 162, 170, 188, 201, 210, 217, 237, 254, 268, 285, 290, 292, 320, 321, 341, 354, 364, 368, 375, 395, 405, 418, 421, 440, 457, 494, 509, 526, 547, 594, 600, 603, 653, 694, 700, 726, 762, 785, 787, 820, 840, 856, 857, 891, 906, 914, 921, 932, 944, 957, 968, 974, 983, 999, 1016, 1020, 1032, 1043, 1070, 1073, 1093, 1101, 1126, 1129, 1154, 1158, 1175, 1183, 1185, 1187, 1198, 1229, 1238, 1248, 1259, 1260, 1279, 1280, 1298, 1309, 1317, 1324, 1329, 1334, 1338, 1343, 1359, 1377, 1382, 1390, 1398, 1403, 1414, 1417, 1421, 1425, 1470, 1474, 1478, 1478, 1486, 1488, 1492, 1496, 1503, 1507, 1510, 1513, 1516, 1522, 1571, 1670, 2977, 2988, 3018, 3029, 3029, 3029, 3036, 3038, 3040, 3044, 3045, 3053, 3064, 3072, 3077, 3077, 3081, 3091, 3093, 3102, 3111, 3111, 3113, 3119, 3135, 3145, 3404, 3524, 3562, 3565, 3758
Zero-point energy: 293.5 kcal/mol
Entropy at 298.15 K (vibrations below 60 cm^-1 counted as 60): 678.3 J/(mol K)
Rotational constants (GHz): 0.432, 0.125, 0.116